Bond strengths of CS(=O)(=O)c1ccnc([N+](=O)[O-])c1 (computed, isolated molecules, 298.15 K, ±0.6 kcal/mol)

bond: radicals formed; bond dissociation enthalpy (kcal/mol)
- C-N: CS(=O)(=O)c1c[c]ncc1 + O=[N+][O-]; 64.6
- C-S: [CH3] + O=[N+]([O-])c1cc([S](=O)=O)ccn1; 72.9
- C-S: C[S](=O)=O + O=[N+]([O-])c1c[c]ccn1; 79.0
- C-H: [CH2]S(=O)(=O)c1ccnc([N+](=O)[O-])c1 + [H]; 104.6
- C-H: CS(=O)(=O)c1c[c]nc([N+](=O)[O-])c1 + [H]; 109.5
- C-H: CS(=O)(=O)c1[c]cnc([N+](=O)[O-])c1 + [H]; 116.1
- C-H: CS(=O)(=O)c1[c]c([N+](=O)[O-])ncc1 + [H]; 116.3